Calculated conformers of CC(C)Cc1ncn[nH]1 (gas phase, atoms numbered as in the SMILES, hydrogens last, ±0.004 eV)

conformer	shape	ΔE (eV)
1	C1-C2-C4-C5 176°; C2-C4-C5-N6 -64°	0.000
2	C1-C2-C4-C5 -61°; C2-C4-C5-N6 -84°	0.029